# Electron affinities of radicals, calculated (gas phase, 298.15 K, ±0.5 kcal/mol)

radical                    anion                       electron affinity (kcal/mol)
CC(C)(C[NH])C[N+](=O)[O-]  CC(C)(C[NH-])C[N+](=O)[O-]  31.3